**Calculated bond lengths and angles of C(=N/c1cnncn1)/c1occ2c1CCC2 (gas phase, atoms numbered as in the SMILES, hydrogens last)**

bond: length (Å)
C1=N2: 1.277
N2-C3: 1.382
C3:C4: 1.411
C4:N5: 1.317
N5:N6: 1.344
N6:C7: 1.323
C7:N8: 1.342
C1-C9: 1.445
C9:O10: 1.380
O10:C11: 1.355
C11:C12: 1.356
C12:C13: 1.422
C13-C14: 1.500
C14-C15: 1.546
C15-C16: 1.546
N8:C3: 1.322
C13:C9: 1.369
C16-C12: 1.497
C1-H17: 1.086
C4-H18: 1.081
C7-H19: 1.081
C11-H20: 1.075
C14-H21: 1.087
C14-H22: 1.092
C15-H23: 1.088
C15-H24: 1.090
C16-H25: 1.088
C16-H26: 1.092

angle: value (degrees)
N2-C1-C9: 130.1
C1-N2-C3: 123.0
N2-C3-C4: 119.7
N2-C3-N8: 120.0
C4-C3-N8: 120.1
C3-C4-N5: 121.8
C4-N5-N6: 118.5
N5-N6-C7: 117.3
N6-C7-N8: 127.9
C7-N8-C3: 114.3
C1-C9-O10: 111.8
C1-C9-C13: 139.5
O10-C9-C13: 108.6
C9-O10-C11: 107.8